Bond dissociation enthalpies (calculated, gas phase, 298.15 K, ±0.02 eV)

**C#Cc1ncccc1C(C)=O**

bond: radicals formed; bond dissociation enthalpy (eV)
C-C: C#Cc1ncccc1[C]=O + [CH3] (methyl radical); 3.651
C-H: C#Cc1ncccc1C([CH2])=O + [H] (hydrogen atom); 4.128
C-C: C#Cc1[c]cccn1 + C[C]=O (acetyl radical); 4.140
C-H: C#Cc1n[c]ccc1C(C)=O + [H] (hydrogen atom); 4.657
C-H: C#Cc1ncc[c]c1C(C)=O + [H] (hydrogen atom); 4.899
C-H: C#Cc1nc[c]cc1C(C)=O + [H] (hydrogen atom); 4.930
C-C: [C]#C + CC(=O)c1[c]nccc1; 5.586
C-H: [C]#Cc1ncccc1C(C)=O + [H] (hydrogen atom); 5.822

**C#Cc1ncccc1C(C)C**

C-C: C#Cc1ncccc1[CH]C + [CH3] (methyl radical); 3.292
C-H: C#Cc1ncccc1[C](C)C + [H] (hydrogen atom); 3.884
C-H: C#Cc1ncccc1C([CH2])C + [H] (hydrogen atom); 4.387
C-C: C#Cc1[c]cccn1 + C[CH]C (isopropyl radical); 4.435
C-H: C#Cc1n[c]ccc1C(C)C + [H] (hydrogen atom); 4.651
C-H: C#Cc1ncc[c]c1C(C)C + [H] (hydrogen atom); 4.836
C-H: C#Cc1nc[c]cc1C(C)C + [H] (hydrogen atom); 4.906
C-H: [C]#Cc1ncccc1C(C)C + [H] (hydrogen atom); 5.714
C-C: [C]#C + CC(C)c1[c]nccc1; 5.729

**C#Cc1ncccc1C(F)(F)F**

C-H: C#Cc1n[c]ccc1C(F)(F)F + [H] (hydrogen atom); 4.677
C-C: C#Cc1[c]cccn1 + F[C](F)F; 4.698
C-H: C#Cc1ncc[c]c1C(F)(F)F + [H] (hydrogen atom); 4.935
C-H: C#Cc1nc[c]cc1C(F)(F)F + [H] (hydrogen atom); 4.953
C-F: C#Cc1ncccc1[C](F)F + [F] (fluorine atom); 5.136
C-C: [C]#C + FC(F)(F)c1[c]nccc1; 5.713
C-H: [C]#Cc1ncccc1C(F)(F)F + [H] (hydrogen atom); 5.812

**C#Cc1ncccc1C(N)=O**

C-N: C#Cc1ncccc1[C]=O + [NH2] (amino radical); 4.334
C-C: C#Cc1[c]cccn1 + N[C]=O; 4.375
C-H: C#Cc1n[c]ccc1C(N)=O + [H] (hydrogen atom); 4.669
N-H: C#Cc1ncccc1C([NH])=O + [H] (hydrogen atom); 4.896
C-H: C#Cc1nc[c]cc1C(N)=O + [H] (hydrogen atom); 4.932
C-H: C#Cc1ncc[c]c1C(N)=O + [H] (hydrogen atom); 4.987
C-C: [C]#C + NC(=O)c1[c]nccc1; 5.633
C-H: [C]#Cc1ncccc1C(N)=O + [H] (hydrogen atom); 5.737

**C#Cc1ncccc1C=O**

C-H: C#Cc1ncccc1[C]=O + [H] (hydrogen atom); 3.994
C-C: C#Cc1[c]cccn1 + [CH]=O (formyl radical); 4.276
C-H: C#Cc1n[c]ccc1C=O + [H] (hydrogen atom); 4.663
C-H: C#Cc1nc[c]cc1C=O + [H] (hydrogen atom); 4.935
C-H: C#Cc1ncc[c]c1C=O + [H] (hydrogen atom); 4.975
C-C: [C]#C + O=Cc1[c]nccc1; 5.740
C-H: [C]#Cc1ncccc1C=O + [H] (hydrogen atom); 5.807

**C#Cc1ncccc1CC**

C-C: C#Cc1ncccc1[CH2] + [CH3] (methyl radical); 3.370
C-H: C#Cc1ncccc1[CH]C + [H] (hydrogen atom); 3.791
C-H: C#Cc1ncccc1C[CH2] + [H] (hydrogen atom); 4.434
C-C: C#Cc1[c]cccn1 + [CH2]C (ethyl radical); 4.525
C-H: C#Cc1n[c]ccc1CC + [H] (hydrogen atom); 4.660
C-H: C#Cc1ncc[c]c1CC + [H] (hydrogen atom); 4.862
C-H: C#Cc1nc[c]cc1CC + [H] (hydrogen atom); 4.910
C-H: [C]#Cc1ncccc1CC + [H] (hydrogen atom); 5.714
C-C: [C]#C + CCc1[c]nccc1; 5.783

**C#Cc1ncccc1CN**

C-N: C#Cc1ncccc1[CH2] + [NH2] (amino radical); 3.188
C-H: C#Cc1ncccc1[CH]N + [H] (hydrogen atom); 3.452
C-C: C#Cc1[c]cccn1 + [CH2]N; 4.230
N-H: C#Cc1ncccc1C[NH] + [H] (hydrogen atom); 4.326
C-H: C#Cc1n[c]ccc1CN + [H] (hydrogen atom); 4.667
C-H: C#Cc1ncc[c]c1CN + [H] (hydrogen atom); 4.862
C-H: C#Cc1nc[c]cc1CN + [H] (hydrogen atom); 4.913
C-H: [C]#Cc1ncccc1CN + [H] (hydrogen atom); 5.724
C-C: [C]#C + NCc1[c]nccc1; 5.784

**C#Cc1ncccc1CO**

C-O: C#Cc1ncccc1[CH2] + [OH] (hydroxyl radical); 3.522
C-H: C#Cc1ncccc1[CH]O + [H] (hydrogen atom); 3.566
C-C: C#Cc1[c]cccn1 + [CH2]O; 4.379
O-H: C#Cc1ncccc1C[O] + [H] (hydrogen atom); 4.544
C-H: C#Cc1n[c]ccc1CO + [H] (hydrogen atom); 4.673
C-H: C#Cc1nc[c]cc1CO + [H] (hydrogen atom); 4.914
C-H: C#Cc1ncc[c]c1CO + [H] (hydrogen atom); 4.914
C-H: [C]#Cc1ncccc1CO + [H] (hydrogen atom); 5.716
C-C: [C]#C + OCc1[c]nccc1; 5.784